Distorted molecules, calculated positions (Å), relaxed positions (Å), forces (meV/Å, ±9) and work on the way back, half of force times distance (meV). Atoms in the order of the SMILES, hydrogens last

C/C(C#N)=N/O

atom,x (Å),y (Å),z (Å),x0 (Å),y0 (Å),z0 (Å),Fx (meV/Å),Fy (meV/Å),Fz (meV/Å),work (meV)
C1,0.935,0.831,0.710,0.887,0.904,0.743,-3681,4379,2081,283
C2,-0.002,0.008,0.078,0.006,-0.039,-0.006,334,-3423,-1664,152
C3,0.429,-1.377,-0.070,0.403,-1.421,-0.112,944,-6935,-445,150
N4,0.725,-2.577,-0.146,0.777,-2.514,-0.166,-1492,6799,438,171
N5,-1.039,0.442,-0.476,-1.077,0.399,-0.534,-2081,-185,-1205,78
O6,-1.719,-0.606,-1.171,-1.776,-0.601,-1.187,-1939,2172,-320,63
H7,0.438,1.865,0.689,0.451,1.897,0.716,1050,-1140,262,-8
H8,0.997,0.520,1.699,0.994,0.581,1.778,664,-330,1906,64
H9,1.807,0.873,0.247,1.880,0.929,0.297,3927,28,-1910,96
H10,-2.561,-0.110,-1.496,-2.542,-0.135,-1.530,2273,-1364,858,24

Sum of the work: 1073 meV. Energy above the relaxed shape: 1064 meV

C[Si](C)(C)CC(=S)c1ccco1

atom,x (Å),y (Å),z (Å),x0 (Å),y0 (Å),z0 (Å),Fx (meV/Å),Fy (meV/Å),Fz (meV/Å),work (meV)
C1,-0.079,1.763,0.380,-0.059,1.754,0.054,310,-366,-6656,1090
Si2,-1.297,0.518,0.702,-1.297,0.518,0.702,-1101,-1035,1294,0
C3,-2.974,0.819,-0.060,-2.974,0.819,-0.060,138,169,-132,0
C4,-1.397,0.617,2.558,-1.397,0.617,2.558,-449,-468,202,0
C5,-0.774,-1.248,0.210,-0.774,-1.248,0.210,100,117,-124,0
C6,0.671,-1.473,0.461,0.671,-1.473,0.461,67,-10,9,0
S7,1.254,-1.997,1.904,1.254,-1.997,1.904,-20,-4,-24,0
C8,1.584,-1.142,-0.614,1.584,-1.142,-0.614,-24,6,32,0
C9,2.949,-1.119,-0.699,2.949,-1.119,-0.699,23,1,12,0
C10,3.268,-0.693,-2.015,3.268,-0.693,-2.015,-5,4,12,0
C11,2.078,-0.486,-2.641,2.078,-0.486,-2.641,-9,2,-10,0
O12,1.045,-0.751,-1.813,1.045,-0.751,-1.813,2,-9,-23,0
H13,0.004,1.725,-1.035,0.004,1.725,-1.035,-437,-158,3420,0
H14,-0.347,2.765,0.349,-0.347,2.765,0.349,-374,1896,840,0
H15,0.938,1.562,0.454,0.938,1.562,0.454,1782,-167,1025,0
H16,-3.352,1.804,0.217,-3.352,1.804,0.217,-6,-7,-1,0
H17,-2.927,0.773,-1.149,-2.927,0.773,-1.149,-20,3,-14,0
H18,-3.701,0.079,0.277,-3.701,0.079,0.277,59,-29,36,0
H19,-2.134,-0.086,2.948,-2.134,-0.086,2.948,-25,5,196,0
H20,-0.437,0.376,3.017,-0.437,0.376,3.017,3,7,-53,0
H21,-1.685,1.621,2.874,-1.685,1.621,2.874,6,4,-47,0
H22,-1.364,-1.930,0.820,-1.364,-1.930,0.820,-21,60,18,0
H23,-1.021,-1.386,-0.844,-1.021,-1.386,-0.844,1,-18,-3,0
H24,3.620,-1.379,0.100,3.620,-1.379,0.100,-5,2,-8,0
H25,4.245,-0.557,-2.443,4.245,-0.557,-2.443,6,0,-7,0
H26,1.816,-0.166,-3.633,1.816,-0.166,-3.633,3,-3,7,0

Sum of the work: 1090 meV. Energy above the relaxed shape: 1501 meV

COc1ccc(COC(=O)OC[C@@H]2CO2)cc1

atom,x (Å),y (Å),z (Å),x0 (Å),y0 (Å),z0 (Å),Fx (meV/Å),Fy (meV/Å),Fz (meV/Å),work (meV)
C1,3.440,2.795,-1.989,3.439,2.800,-1.924,-759,-280,4741,154
O2,3.360,1.435,-2.125,3.335,1.407,-2.144,-1106,-2668,-823,59
C3,2.095,0.841,-2.058,2.098,0.857,-2.037,2,1805,508,20
C4,0.947,1.588,-1.739,0.942,1.571,-1.737,-478,-1937,-274,17
C5,-0.296,0.864,-1.640,-0.275,0.898,-1.648,1968,1417,11,45
C6,-0.340,-0.504,-1.840,-0.358,-0.472,-1.859,-915,1134,-252,29
C7,-1.675,-1.150,-1.773,-1.661,-1.196,-1.741,1189,-2586,1264,88
O8,-1.744,-1.935,-0.464,-1.768,-1.898,-0.477,-670,1450,-395,37
C9,-2.125,-1.137,0.550,-2.111,-1.131,0.551,753,-688,16,3
O10,-2.411,0.032,0.485,-2.421,0.032,0.505,-149,-377,122,2
O11,-2.061,-1.880,1.680,-2.061,-1.878,1.656,471,-483,-1735,20
C12,-2.369,-1.218,2.856,-2.406,-1.179,2.862,-1336,1896,507,63
C13,-1.242,-0.347,3.342,-1.256,-0.347,3.346,-31,-838,1465,3
C14,-0.247,-0.960,4.232,-0.260,-0.931,4.238,-1003,1298,173,26
O15,-1.280,-0.077,4.797,-1.287,-0.070,4.745,490,-660,-1621,38
C16,0.829,-1.190,-2.176,0.813,-1.173,-2.165,-1603,7,337,15
C17,1.995,-0.537,-2.270,2.029,-0.523,-2.252,2408,1033,-224,46
H18,4.443,3.047,-1.991,4.491,3.041,-2.032,1984,465,-491,56
H19,3.120,3.050,-0.895,3.107,3.067,-0.920,158,11,-1762,21
H20,2.888,3.337,-2.659,2.859,3.360,-2.659,-1429,1291,-1796,36
H21,0.992,2.646,-1.578,0.972,2.636,-1.569,-111,204,66,0
H22,-1.151,1.463,-1.367,-1.169,1.449,-1.393,-315,-334,-46,6
H23,-1.737,-1.986,-2.466,-1.740,-1.990,-2.478,-194,207,-222,1
H24,-2.522,-0.516,-1.818,-2.504,-0.517,-1.837,-523,681,-86,-4
H25,-3.267,-0.585,2.661,-3.286,-0.563,2.688,542,-411,419,-4
H26,-2.606,-1.973,3.582,-2.630,-1.953,3.591,-36,-257,363,-1
H27,-0.987,0.491,2.720,-0.977,0.493,2.721,159,227,-24,1
H28,-0.320,-1.973,4.556,-0.358,-1.972,4.524,-201,-621,-52,4
H29,0.723,-0.533,4.271,0.738,-0.516,4.268,743,279,27,8
H30,0.782,-2.228,-2.351,0.767,-2.241,-2.333,-11,-1029,-176,5
H31,2.921,-1.033,-2.516,2.938,-1.056,-2.489,6,-234,-39,2

Sum of the work: 798 meV. Energy above the relaxed shape: 811 meV

COC/C=C/C(=O)OCc1ccccc1

atom,x (Å),y (Å),z (Å),x0 (Å),y0 (Å),z0 (Å),Fx (meV/Å),Fy (meV/Å),Fz (meV/Å),work (meV)
C1,3.362,-0.389,4.319,3.516,-0.364,4.277,6221,1237,-3748,573
O2,2.535,-0.404,3.231,2.527,-0.540,3.288,-2021,-1378,287,110
C3,1.162,-0.122,3.651,1.278,-0.070,3.722,5340,114,5511,508
C4,0.273,-0.211,2.638,0.252,-0.246,2.660,-4509,1346,-368,20
C5,0.545,-0.627,1.452,0.494,-0.760,1.456,-2204,-1183,-2410,130
C6,-0.549,-0.884,0.474,-0.607,-0.884,0.479,-4486,2899,3222,138
O7,-1.790,-0.580,0.742,-1.759,-0.575,0.672,4421,-1336,-1506,118
O8,-0.067,-1.379,-0.594,-0.156,-1.403,-0.678,-1088,-686,-3813,217
C9,-1.150,-1.484,-1.806,-1.141,-1.544,-1.723,-747,-7049,4866,410
C10,-1.299,-0.356,-2.536,-1.300,-0.272,-2.502,-5983,6947,1175,315
C11,-0.500,-0.021,-3.544,-0.400,0.034,-3.523,4711,-2988,-1321,140
C12,-0.585,1.144,-4.204,-0.527,1.214,-4.245,-297,3055,-1656,132
C13,-1.659,2.003,-3.768,-1.559,2.099,-3.952,17026,7546,-20453,3095
C14,-2.406,1.809,-2.938,-2.461,1.800,-2.936,-18371,1750,14750,512
C15,-2.490,0.770,-2.197,-2.332,0.620,-2.213,6716,-9051,80,1209
H16,4.474,-0.818,3.909,4.448,-0.747,3.872,-2821,1150,886,61
H17,3.625,0.606,4.642,3.639,0.695,4.526,-170,814,-5,35
H18,3.292,-0.910,5.172,3.265,-0.913,5.189,-1850,-2651,2804,53
H19,1.309,0.863,4.021,1.341,0.993,3.994,-660,1605,176,91
H20,0.956,-0.615,4.696,0.960,-0.607,4.627,-101,-91,-2118,73
H21,-0.711,0.254,2.867,-0.755,0.073,2.900,439,-876,-397,63
H22,1.445,-1.001,1.144,1.478,-1.090,1.162,2281,-694,-340,65
H23,-0.718,-2.280,-2.454,-0.746,-2.336,-2.353,50,363,906,35
H24,-2.103,-2.010,-1.181,-2.083,-1.855,-1.279,2446,1948,-1963,272
H25,0.420,-0.747,-3.753,0.400,-0.657,-3.752,-2036,1433,208,85
H26,0.156,1.458,-5.049,0.173,1.441,-5.037,-1672,-628,1803,2
H27,-1.626,3.075,-4.452,-1.662,3.016,-4.515,-427,-2953,2066,30
H28,-3.361,2.446,-2.644,-3.264,2.487,-2.707,2127,-179,-1111,134
H29,-3.093,0.436,-1.470,-3.019,0.388,-1.411,-2333,-466,2467,-2

Sum of the work: 8624 meV. Energy above the relaxed shape: 8464 meV